## Computed electron affinities of radicals (gas phase, 298.15 K, ±0.4 kcal/mol)

radical                   anion                      electron affinity (kcal/mol)
N[CH]C(=O)OC[N+](=O)[O-]  N[CH-]C(=O)OC[N+](=O)[O-]  37.7
[C]#CNC(N)=O              [C-]#CNC(N)=O              67.2
C#C[N]C(N)=O              C#C[N-]C(N)=O              63.1
C#CNC([NH])=O             C#CNC([NH-])=O             71.1